# Bond lengths and angles, computed (gas phase, atoms numbered as in the SMILES, hydrogens last)

## C=C[C@H]1CNC[C@@H](C(F)(F)F)C1

bond: length (Å)
C1=C2: 1.332
C2-C3: 1.496
C3-C4: 1.527
C4-N5: 1.457
N5-C6: 1.455
C6-C7: 1.525
C7-C8: 1.507
C8-F9: 1.341
C8-F10: 1.341
C8-F11: 1.339
C7-C12: 1.527
C12-C3: 1.531
C1-H13: 1.080
C1-H14: 1.082
C2-H15: 1.086
C3-H16: 1.093
C4-H17: 1.089
C4-H18: 1.102
N5-H19: 1.010
C6-H20: 1.088
C6-H21: 1.100
C7-H22: 1.092
C12-H23: 1.089
C12-H24: 1.094

angle: value (degrees)
C1-C2-C3: 124.6
C2-C3-C4: 111.0
C2-C3-C12: 110.6
C4-C3-C12: 109.6
C3-C4-N5: 109.6
C4-N5-C6: 111.5
N5-C6-C7: 108.1
C6-C7-C8: 111.2
C6-C7-C12: 110.4
C8-C7-C12: 111.1
C7-C8-F9: 111.7
C7-C8-F10: 112.4
C7-C8-F11: 111.7
F9-C8-F10: 106.8

## C=C[C@H]1CNC[C@@H](NC(C)=O)C1

bond: length (Å)
C1=C2: 1.332
C2-C3: 1.506
C3-C4: 1.525
C4-N5: 1.461
N5-C6: 1.459
C6-C7: 1.520
C7-N8: 1.450
N8-C9: 1.356
C9-C10: 1.509
C9=O11: 1.222
C7-C12: 1.531
C12-C3: 1.538
C1-H13: 1.081
C1-H14: 1.081
C2-H15: 1.086
C3-H16: 1.095
C4-H17: 1.100
C4-H18: 1.090
N5-H19: 1.010
C6-H20: 1.100
C6-H21: 1.089
C7-H22: 1.089
N8-H23: 1.007
C10-H24: 1.086
C10-H25: 1.088
C10-H26: 1.089
C12-H27: 1.093
C12-H28: 1.090

angle: value (degrees)
C1-C2-C3: 127.3
C2-C3-C4: 114.7
C2-C3-C12: 112.3
C4-C3-C12: 109.6
C3-C4-N5: 110.3
C4-N5-C6: 110.8
N5-C6-C7: 108.4
C6-C7-N8: 108.3
C6-C7-C12: 109.8
N8-C7-C12: 112.2
C7-N8-C9: 121.2
N8-C9-C10: 115.5
N8-C9-O11: 122.5
C10-C9-O11: 122.0

## C=C[C@H]1CNC[C@@]2(N)CC[C@](C#Cc3nnns3)(N(N)CSC)[C@H]12

bond: length (Å)
C1=C2: 1.332
C2-C3: 1.497
C3-C4: 1.540
C4-N5: 1.461
N5-C6: 1.460
C6-C7: 1.529
C7-N8: 1.468
C7-C9: 1.540
C9-C10: 1.538
C10-C11: 1.545
C11-C12: 1.469
C12#C13: 1.209
C13-C14: 1.410
C14:N15: 1.318
N15:N16: 1.352
N16:N17: 1.280
N17:S18: 1.675
C11-N19: 1.470
N19-N20: 1.421
N19-C21: 1.441
C21-S22: 1.844
S22-C23: 1.807
C11-C24: 1.554
C24-C3: 1.530
C24-C7: 1.538
S18:C14: 1.706
C1-H25: 1.082
C1-H26: 1.081
C2-H27: 1.086
C3-H28: 1.091
C4-H29: 1.089
C4-H30: 1.102
N5-H31: 1.010
C6-H32: 1.101
C6-H33: 1.091
N8-H34: 1.015
N8-H35: 1.011
C9-H36: 1.089
C9-H37: 1.091
C10-H38: 1.090
C10-H39: 1.085
N20-H40: 1.012
N20-H41: 1.021
C21-H42: 1.081
C21-H43: 1.090
C23-H44: 1.088
C23-H45: 1.088
C23-H46: 1.088
C24-H47: 1.099

angle: value (degrees)
C1-C2-C3: 124.3
C2-C3-C4: 109.7
C2-C3-C24: 113.7
C4-C3-C24: 105.2
C3-C4-N5: 111.1
C4-N5-C6: 113.0
N5-C6-C7: 107.1
C6-C7-N8: 110.2
C6-C7-C9: 114.9
C6-C7-C24: 106.5
N8-C7-C9: 111.2
N8-C7-C24: 110.4
C9-C7-C24: 103.2
C7-C9-C10: 106.7

## C=C[C@H]1CNC[C@@]2(N)CC[C@](C#Cc3nnns3)(N(N)CSC)[C@@H]12

bond: length (Å)
C1=C2: 1.333
C2-C3: 1.498
C3-C4: 1.539
C4-N5: 1.459
N5-C6: 1.455
C6-C7: 1.540
C7-N8: 1.462
C7-C9: 1.530
C9-C10: 1.519
C10-C11: 1.548
C11-C12: 1.469
C12#C13: 1.210
C13-C14: 1.411
C14:N15: 1.319
N15:N16: 1.351
N16:N17: 1.280
N17:S18: 1.676
C11-N19: 1.486
N19-N20: 1.427
N19-C21: 1.460
C21-S22: 1.801
S22-C23: 1.801
C11-C24: 1.567
C24-C3: 1.537
C24-C7: 1.551
S18:C14: 1.703
C1-H25: 1.083
C1-H26: 1.081
C2-H27: 1.085
C3-H28: 1.094
C4-H29: 1.098
C4-H30: 1.091
N5-H31: 1.010
C6-H32: 1.100
C6-H33: 1.091
N8-H34: 1.013
N8-H35: 1.014
C9-H36: 1.093
C9-H37: 1.091
C10-H38: 1.087
C10-H39: 1.085
N20-H40: 1.022
N20-H41: 1.013
C21-H42: 1.087
C21-H43: 1.098
C23-H44: 1.089
C23-H45: 1.088
C23-H46: 1.087
C24-H47: 1.092

angle: value (degrees)
C1-C2-C3: 123.7
C2-C3-C4: 111.1
C2-C3-C24: 115.3
C4-C3-C24: 111.9
C3-C4-N5: 109.6
C4-N5-C6: 111.2
N5-C6-C7: 110.0
C6-C7-N8: 107.3
C6-C7-C9: 112.4
C6-C7-C24: 109.9
N8-C7-C9: 115.3
N8-C7-C24: 109.0
C9-C7-C24: 102.9
C7-C9-C10: 104.4

## C=C[C@H]1CNC[C@H]2CC[C@H](/N=N/c3ccccc3C(C)C)C[C@H]2C1

bond: length (Å)
C1=C2: 1.332
C2-C3: 1.498
C3-C4: 1.539
C4-N5: 1.453
N5-C6: 1.453
C6-C7: 1.539
C7-C8: 1.529
C8-C9: 1.523
C9-C10: 1.521
C10-N11: 1.463
N11=N12: 1.245
N12-C13: 1.432
C13:C14: 1.394
C14:C15: 1.386
C15:C16: 1.391
C16:C17: 1.390
C17:C18: 1.395
C18-C19: 1.515
C19-C20: 1.525
C19-C21: 1.529
C10-C22: 1.524
C22-C23: 1.531
C23-C24: 1.535
C24-C3: 1.533
C23-C7: 1.534
C18:C13: 1.402
C1-H25: 1.082
C1-H26: 1.080
C2-H27: 1.087
C3-H28: 1.096
C4-H29: 1.091
C4-H30: 1.094
N5-H31: 1.010
C6-H32: 1.093
C6-H33: 1.093
C7-H34: 1.097
C8-H35: 1.092
C8-H36: 1.095
C9-H37: 1.093
C9-H38: 1.091
C10-H39: 1.095
C14-H40: 1.080
C15-H41: 1.081
C16-H42: 1.081
C17-H43: 1.080
C19-H44: 1.090
C20-H45: 1.090
C20-H46: 1.090
C20-H47: 1.091
C21-H48: 1.091
C21-H49: 1.091
C21-H50: 1.088
C22-H51: 1.094
C22-H52: 1.092
C23-H53: 1.094
C24-H54: 1.093
C24-H55: 1.095

angle: value (degrees)
C1-C2-C3: 124.9
C2-C3-C4: 108.6
C2-C3-C24: 110.7
C4-C3-C24: 113.5
C3-C4-N5: 118.7
C4-N5-C6: 115.4
N5-C6-C7: 118.4
C6-C7-C8: 108.9
C6-C7-C23: 113.5
C8-C7-C23: 111.9
C7-C8-C9: 112.7
C8-C9-C10: 109.7
C9-C10-N11: 109.1
C9-C10-C22: 109.8

## C=C[C@H]1CNC[C@@H]2CC[C@H](/N=N/c3ccccc3C(C)C)C[C@@H]2C1

bond: length (Å)
C1=C2: 1.333
C2-C3: 1.499
C3-C4: 1.557
C4-N5: 1.456
N5-C6: 1.462
C6-C7: 1.527
C7-C8: 1.533
C8-C9: 1.525
C9-C10: 1.523
C10-N11: 1.463
N11=N12: 1.245
N12-C13: 1.430
C13:C14: 1.394
C14:C15: 1.386
C15:C16: 1.391
C16:C17: 1.390
C17:C18: 1.395
C18-C19: 1.513
C19-C20: 1.530
C19-C21: 1.524
C10-C22: 1.521
C22-C23: 1.528
C23-C24: 1.534
C24-C3: 1.534
C23-C7: 1.536
C18:C13: 1.402
C1-H25: 1.083
C1-H26: 1.080
C2-H27: 1.086
C3-H28: 1.093
C4-H29: 1.099
C4-H30: 1.089
N5-H31: 1.009
C6-H32: 1.101
C6-H33: 1.092
C7-H34: 1.092
C8-H35: 1.092
C8-H36: 1.094
C9-H37: 1.092
C9-H38: 1.091
C10-H39: 1.095
C14-H40: 1.080
C15-H41: 1.081
C16-H42: 1.081
C17-H43: 1.080
C19-H44: 1.091
C20-H45: 1.089
C20-H46: 1.091
C20-H47: 1.091
C21-H48: 1.091
C21-H49: 1.090
C21-H50: 1.090
C22-H51: 1.093
C22-H52: 1.094
C23-H53: 1.097
C24-H54: 1.093
C24-H55: 1.089

angle: value (degrees)
C1-C2-C3: 124.5
C2-C3-C4: 111.4
C2-C3-C24: 112.6
C4-C3-C24: 112.1
C3-C4-N5: 112.2
C4-N5-C6: 114.2
N5-C6-C7: 112.7
C6-C7-C8: 110.6
C6-C7-C23: 115.6
C8-C7-C23: 110.1
C7-C8-C9: 113.3
C8-C9-C10: 110.2
C9-C10-N11: 108.4
C9-C10-C22: 110.3